**Geometry (calculated, gas phase, Å, at the energy minimum)**

O=S(=O)(C1CCOCC1)[C@H]1CCCCC[C@H]2CCC[C@@H]21, C16H28O3S

Rotational constants (GHz): 0.534, 0.216, 0.180

48
O=S(=O)(C1CCOCC1)[C@H]1CCCCC[C@H]2CCC[C@@H]21 C16H28O3S
H -2.2018 -3.3903 -1.3967
C -3.3872 0.6079 -0.7275
O 3.9574 3.1342 1.1391
S 1.5751 -0.5833 0.2579
C -2.4459 -0.5877 -0.5385
H -0.3980 2.0835 -0.4096
H -3.9263 -2.0472 -0.0295
C -0.0956 -3.1039 -0.9972
H -1.2026 -2.4516 1.2867
H 2.6194 2.9447 2.6939
H -2.5766 -3.5262 1.3097
O 1.1863 -1.2950 1.4488
C 0.1394 -0.4521 -0.8322
H 0.5770 -3.1881 -0.1423
H 4.2739 2.3745 2.9758
C -1.1030 0.0137 -0.0388
H 2.1092 3.8381 0.5635
H -1.6046 1.9317 0.8581
C -2.0451 -2.8048 0.6870
H 3.3335 1.4251 -0.8643
H 3.9045 0.4507 1.4819
O 2.6789 -1.0765 -0.5226
H -3.2732 -1.1697 1.3420
C 2.4967 1.9399 -0.3916
H 0.4235 0.3373 -1.5349
H 1.7293 2.1053 -1.1499
C -3.0001 -1.6508 0.3974
H -2.2944 -1.0337 -1.5219
C 0.0925 -1.7426 -1.6747
C 1.9791 1.0876 0.7604
C -2.4496 1.7452 -1.1067
C -1.5042 -3.5129 -0.5615
H -3.8818 0.8436 0.2193
H 1.0452 -1.7739 -2.2029
H 0.2479 -3.8424 -1.7247
C 3.4665 2.4059 2.2484
H 1.0581 1.5035 1.1776
C -1.3022 1.5494 -0.1191
H -0.6710 -1.6050 -2.4425
H -2.9040 2.7328 -1.0445
H -4.1625 0.4098 -1.4669
H 2.6471 0.4695 2.7239
C 3.0401 1.0003 1.8578
H -1.4666 -4.5849 -0.3615
H -0.9622 -0.2856 1.0003
C 2.9631 3.2849 0.1481
H 3.4060 3.8834 -0.6446
H -2.0910 1.6058 -2.1304

O=S(=O)(C1CCOCC1)[C@H]1CCCCC[C@@H]2CCC[C@H]21, C16H28O3S

Rotational constants (GHz): 0.478, 0.226, 0.192

48
O=S(=O)(C1CCOCC1)[C@H]1CCCCC[C@@H]2CCC[C@H]21 C16H28O3S
C 0.8121 -2.3091 1.4403
H 0.1876 -4.1324 -0.5110
H 3.9073 2.6128 -1.7153
H 2.0837 1.1331 -2.6528
C -1.5288 0.5041 0.8155
C -1.9738 -2.0714 -1.1584
H -1.3394 -2.3166 1.3579
H 0.3410 0.3312 3.6997
H -1.6808 0.9164 2.8910
H -1.8095 -0.7781 2.5490
H 0.8823 0.5174 2.0607
H 0.4644 0.1215 0.0916
C -1.2517 0.1192 2.2825
C -0.7230 -3.8421 0.0184
C 2.8650 2.9217 -1.7276
C -0.5655 -0.0671 -0.2247
H -1.6855 -4.1018 -1.9281
H -2.5478 0.2285 0.5458
S -0.6937 0.8669 -1.7700
H 2.6946 3.5317 -2.6242
O 2.6704 3.7145 -0.5712
C -0.6776 -1.5569 -0.5337
H -0.6854 3.5283 -0.4111
H 2.1816 1.0788 -0.8885
H 0.2466 2.7602 -2.5578
C 0.2170 -0.0763 2.6949
C -1.8794 -3.6067 -0.9784
H 1.3077 4.8606 0.3662
H 0.1377 -1.7936 -1.2251
C 1.9389 1.7146 -1.7437
H -2.8156 -4.0094 -0.5951
H -2.0776 -1.7723 -2.1986
H -2.8337 -1.6769 -0.6140
C 0.6995 -1.5293 2.7513
H 1.1638 4.8528 -1.4008
H 1.2131 -3.2960 1.6840
H 1.6781 -1.5393 3.2368
C 0.3221 3.1122 -0.4404
C 1.3541 4.2291 -0.5178
H 1.5565 -1.8391 0.7880
H -0.9409 -4.6230 0.7464
H 0.0248 -2.0779 3.4161
O -0.2330 0.0329 -2.8483
O -2.0003 1.4624 -1.8484
C -0.5006 -2.4797 0.6758
C 0.4984 2.2013 -1.6486
H -1.5002 1.5893 0.7407
H 0.4960 2.5533 0.4813

O=S(=O)(C1CCOCC1)[C@H]1CCCCC[C@@H]2CCC[C@@H]21, C16H28O3S

Rotational constants (GHz): 0.533, 0.223, 0.195

48
O=S(=O)(C1CCOCC1)[C@H]1CCCCC[C@@H]2CCC[C@@H]21 C16H28O3S
H 1.1333 0.6693 -1.5637
H 0.7922 -2.1296 2.9418
H 0.1943 3.3779 -2.5979
H -0.4226 0.4986 0.9560
H -3.8213 -0.1576 2.4219
H 0.1256 -3.1074 0.7468
S -1.0713 1.3200 -1.0945
C 1.3387 2.3919 -0.2758
H 2.3812 -2.1487 0.9799
C 0.7652 2.4544 -2.7047
O -1.6660 0.7699 -2.2833
H 3.2565 3.3245 0.0783
C -2.6430 -1.9518 2.3256
H -1.3605 -2.1463 4.0272
H -1.2370 -3.4756 2.8967
H -2.8465 1.1977 0.8078
H 2.3297 3.4304 -3.8290
C -0.7088 -1.3691 -0.1673
C -1.1134 0.0793 0.2197
C -1.3239 -2.3879 2.9619
H -1.6460 -1.9118 -0.2635
C 0.6616 1.6405 -1.4158
H 2.2430 -1.0501 -1.5465
C -0.0671 -1.7519 2.3815
O -1.6082 2.5418 -0.5545
H 2.7957 1.8663 -3.1364
C 1.5959 -1.7677 -1.0416
H -3.2064 -0.3441 0.0572
C 2.2265 2.7888 -2.9572
H 1.9720 -2.7568 -1.3007
C 2.7656 2.7278 -0.6871
O 2.8006 3.4939 -1.8733
H -0.2343 -2.5923 -1.8542
H 3.3430 1.8032 -0.8281
H 1.7354 -0.5322 0.7405
H -3.4504 -2.3278 2.9556
H -2.7766 -2.4363 1.3576
H 0.7877 3.3102 -0.0754
C 0.1109 -1.6384 -1.4562
H -0.0690 -0.9119 -2.2415
H 0.3544 1.8942 -3.5441
H -2.1662 0.0820 2.8996
C -2.7964 -0.4333 2.1693
H 1.3588 1.8005 0.6415
C 1.5961 -1.5858 0.4761
C -2.5485 0.1509 0.7761
C 0.1970 -2.0246 0.9088
H -0.0778 -0.6746 2.5652

C=CO[C@H](/C=C\CC)CC(=O)O, C9H14O3

Rotational constants (GHz): 1.117, 0.534, 0.428

26
C=CO[C@H](/C=C\CC)CC(=O)O C9H14O3
H 0.3678 -0.2911 -4.0496
H 3.2386 1.5608 2.1649
H 2.4169 2.1352 0.7186
C 1.1624 0.9487 2.0289
H 1.0383 0.8069 3.1052
C 1.4632 -0.3775 1.4014
O -3.2993 0.1896 -0.3001
H -1.7660 -1.6375 1.2544
H 0.2220 1.3561 1.6609
H 0.6129 1.2062 -1.3690
H 2.3843 -0.8439 1.7380
H 1.2299 1.3266 -3.7255
H -1.4861 -2.5009 -0.2597
O -3.7908 -1.9346 -0.8105
C 0.3244 0.4371 -2.0767
C -1.6759 -1.5212 0.1735
H -0.8113 0.4282 0.1903
C 0.6611 0.4871 -3.3617
C 0.7518 -1.0279 0.4771
H -4.6040 -1.4925 -1.0871
C -0.5345 -0.5742 -0.1381
O -0.4277 -0.5754 -1.5665
H 1.1190 -1.9777 0.1031
C 2.2928 1.9463 1.7845
C -2.9817 -0.9698 -0.3347
H 2.0918 2.8954 2.2784